Computed geometry (isolated molecules, Å, at the energy minimum):

14
C5H7ClS
H -1.29 -0.69 2.74
C -0.59 -0.81 1.91
H 0.31 -0.26 2.14
C 0.02 1.38 -0.92
C -0.61 0.53 -0.15
S -0.24 -2.60 1.88
H -0.13 2.45 -0.80
Cl 2.63 1.48 -1.62
C 0.96 0.94 -1.99
C -1.20 -0.34 0.63
H 0.98 -0.15 -2.07
H 0.71 1.37 -2.95
H -2.16 -0.76 0.34
H 0.62 -2.55 0.85

Structure: SCC=C=CCCl

28
C9H13NO4S
H 0.85 -2.45 1.94
H -1.17 0.23 -0.72
H -1.00 -1.58 -3.53
C 1.17 -2.80 -0.17
H 1.82 -3.65 -0.01
O -0.75 -1.01 3.25
H -0.05 3.95 0.60
H -2.05 1.99 0.66
C 0.55 2.06 1.36
H 1.42 2.57 1.76
C 0.64 -2.13 0.93
C -0.52 -0.62 -0.58
C 0.87 -2.38 -1.46
H -0.83 0.10 -3.05
H 1.29 -2.89 -2.31
H 0.84 1.58 0.43
O -2.10 0.40 1.70
C 0.02 -1.29 -1.67
S -0.84 -0.17 2.10
O 0.81 -0.82 -3.93
O -1.53 2.66 0.20
N 0.18 1.07 2.39
C -0.53 3.10 1.09
H -0.95 3.43 2.03
C -0.32 -0.86 -3.08
C -0.20 -1.05 0.71
H 1.42 -0.16 -3.59
H 0.96 0.73 2.93

Structure: O=S(=O)(NCCO)c1cccc(CO)c1

28
C11H13NO3
H -2.61 2.63 3.65
O 0.36 0.71 0.55
C 1.94 -0.12 -4.23
C 0.73 -0.24 -2.01
C -1.15 -0.93 3.33
C -1.38 -0.38 4.59
H -2.19 1.66 1.40
C 0.87 -0.81 -3.40
C -0.24 -0.80 -1.14
H 3.38 0.10 -2.83
C -1.44 -0.18 2.21
C -1.97 1.10 2.30
C -0.37 -0.27 0.12
O 1.47 0.71 -1.65
H -0.74 -1.92 3.21
N 3.26 -0.41 -3.70
O -1.26 -0.78 0.96
C -2.20 1.64 3.56
H -0.87 -1.62 -1.45
H -0.10 -0.74 -3.89
H 1.10 -1.87 -3.31
H 3.98 -0.08 -4.33
H 1.71 0.95 -4.29
H 0.97 0.93 -0.26
H -1.16 -0.96 5.47
H 1.89 -0.52 -5.25
H -2.09 1.32 5.68
C -1.91 0.90 4.70

Structure: NCCC(=O)/C=C(\O)Oc1ccccc1

35
C12H18O4S
O 0.54 -0.17 3.08
H -1.02 0.39 -6.38
C -1.49 -0.84 -0.94
H 3.00 0.05 2.93
H -0.21 -2.51 3.15
H -1.65 0.11 1.63
C -1.13 -0.00 -3.16
H -1.48 -2.09 1.99
H -0.16 1.92 -3.27
H 0.05 2.16 -0.84
C -0.90 0.30 -0.38
C -0.46 -2.46 2.10
H -1.32 1.70 -5.22
H 4.14 -0.14 1.56
C 0.44 -0.29 1.69
S 1.97 0.33 0.81
C 0.32 1.11 3.66
C -0.80 0.75 -5.38
C -0.43 1.28 -1.25
O 0.47 -1.65 1.39
H -2.07 -1.87 -2.74
H -1.87 -1.62 -0.29
H 3.01 -1.46 1.97
H -0.63 1.52 1.34
C -1.61 -1.00 -2.30
H 0.64 1.02 4.70
H 0.92 1.88 3.16
C 3.15 -0.39 1.95
C -0.76 0.46 1.11
C -0.54 1.14 -2.63
H -0.73 1.38 3.63
O -1.28 -0.24 -4.49
H 0.27 0.90 -5.26
O 2.00 1.80 1.02
H -0.39 -3.44 1.65

Structure: COc1ccc(CC(OC)(OC)[S@](C)=O)cc1

18
C5H10N2O
H -0.56 -1.16 2.36
H -1.27 -0.07 1.17
C 0.23 1.57 -2.08
C -0.16 -1.81 -0.60
H -1.33 0.44 -1.02
H -0.46 2.17 -2.64
H -1.24 -1.76 -0.66
H 1.22 1.41 -2.50
O 0.23 1.81 -0.66
C -0.26 0.57 -1.14
H 0.28 -2.70 -1.03
H 0.67 1.36 1.51
N 0.57 -0.56 -0.85
H 1.45 -1.46 0.87
N 0.48 0.64 2.20
C 0.49 -1.10 0.52
C -0.32 -0.42 1.59
H -0.02 1.06 2.96

Structure: NC[C@H]1C[N@@]1[C@@H]1CO1

17
C5H8N2O2
O 0.41 -0.74 -1.40
H -0.73 1.74 1.39
C -2.02 -0.92 -0.23
C -1.29 0.80 1.36
C 0.19 0.03 -0.33
C 2.31 0.06 -0.79
H -1.86 -1.78 0.43
H 1.53 1.21 0.98
H -1.90 -1.23 -1.26
H -3.04 -0.55 -0.09
N 1.79 -0.72 -1.70
C 1.36 0.57 0.13
H 4.03 -0.15 -1.48
H -0.96 0.16 2.19
O 3.62 0.32 -0.75
N -1.10 0.17 0.07
H -2.34 1.03 1.49

Structure: CN(C)c1cc(O)no1